Computed geometry (isolated molecules, Å, at the energy minimum)

20
C6H11NS2
H 2.12 2.41 -3.49
C 1.42 -0.04 -0.25
S 2.16 2.45 -1.08
H 2.25 -0.03 0.44
H 0.37 0.96 -1.78
N -1.29 -0.08 1.43
H 0.68 3.21 -2.82
H -3.09 -1.69 2.06
H -0.73 0.75 1.30
H -0.64 -3.43 1.44
H 0.34 -1.16 2.08
C -1.22 -2.52 1.57
S 0.40 -1.47 -0.29
C -2.50 -2.58 1.91
H -2.99 -3.54 2.05
C 1.20 0.99 -1.08
H -1.99 -0.10 0.69
C 1.75 3.08 -2.72
H 2.24 4.04 -2.81
C -0.46 -1.25 1.34
SMILES: C=C[C@H](N)S/C=C/SC

42
C16H21F2NO2
H 3.34 0.79 -3.41
O 3.49 0.25 -1.42
H -0.90 3.04 0.37
H 0.19 1.09 1.44
H -0.17 -2.76 3.34
C -0.64 -1.28 0.34
C -0.71 -2.35 2.48
H 1.43 1.96 -0.41
H 3.76 0.00 0.55
H -0.01 -0.74 -0.37
F -3.41 -1.58 1.11
H 2.76 -0.34 -1.17
C -1.29 1.22 -2.29
H 0.35 -3.17 0.76
N 2.17 -0.92 0.78
C 1.52 -1.63 1.61
H -2.37 1.22 -2.24
H -2.13 -0.89 3.29
H -1.30 1.61 2.20
O 3.40 -0.50 1.29
C -0.65 0.79 -3.45
H -3.05 -0.07 -0.13
C -2.87 -0.34 0.91
C 0.18 -2.21 1.24
C 0.74 0.77 -3.51
C -0.55 1.63 -1.18
C 0.84 1.64 -1.27
C -1.41 -0.32 1.29
H 1.95 -1.85 2.59
H -1.54 -3.02 2.25
C 2.99 1.13 -2.43
H -2.30 2.10 -0.04
C -1.22 -0.93 2.71
H -1.23 0.47 -4.30
H 1.24 0.43 -4.40
C 1.49 1.20 -2.42
C -0.90 1.13 1.31
F -3.59 0.52 1.69
H -1.35 -1.88 -0.23
H -0.46 -0.35 3.24
H 3.43 2.11 -2.24
C -1.22 2.03 0.11
SMILES: OCc1cccc(CC[C@]2(C(F)F)CC[C@H](/C=N/O)C2)c1

42
C16H21F2NO2
C 1.73 -2.21 -1.07
H -1.72 4.41 -0.20
H -1.60 -3.47 1.62
H -0.29 0.31 -3.40
H 0.01 -3.99 -0.52
H 1.35 -1.18 1.16
C -0.75 -1.44 1.50
C 0.33 -1.81 -0.65
C -0.60 -1.04 2.93
H 0.11 -1.58 3.54
C 0.42 -0.96 0.64
H -1.33 -0.73 -1.43
C -1.29 3.66 0.46
C 1.97 1.60 -1.44
F 1.70 -2.94 -2.22
H 1.27 -0.37 -3.01
C -0.70 -2.95 1.28
F 2.31 -3.01 -0.13
C 2.23 2.64 -0.56
H -1.45 -3.04 -0.74
H -1.69 -1.04 1.11
H 2.40 -1.36 -1.23
C 0.35 0.01 -2.57
H 0.16 -3.36 1.82
H -2.00 2.05 1.31
C 0.65 1.21 -1.72
C -0.14 2.96 -0.22
H 3.25 2.92 -0.35
C -0.39 1.93 -1.12
H -0.65 -1.88 -2.55
C 1.18 3.31 0.06
H 1.39 4.09 0.77
O -2.10 0.60 2.73
H -0.91 4.17 1.35
C -0.39 -1.11 -1.82
N -1.20 -0.10 3.56
H -2.54 1.17 3.36
H 2.79 1.06 -1.91
H -1.42 1.65 -1.32
C -0.49 -3.07 -0.23
O -2.35 2.78 0.78
H 0.39 0.11 0.45
SMILES: OCc1cccc(CC[C@]2(C(F)F)CC[C@@H](/C=N\O)C2)c1

24
C7H12N2O3
O -0.87 0.63 -1.24
C 1.30 0.68 1.52
O 1.26 0.94 -2.14
H -1.06 1.44 2.72
H 1.53 0.02 -2.23
H 0.03 -0.74 2.43
C -0.70 -1.84 -1.53
H 1.50 1.06 2.52
H -0.37 2.05 -2.56
C -0.64 -0.65 -0.85
O 1.32 1.79 0.66
H 2.08 -0.04 1.26
H -0.39 0.38 -3.22
H 1.38 1.49 -0.26
H 0.16 -2.81 1.38
C -0.12 1.01 -2.38
C -0.04 -0.06 1.58
H -2.14 0.31 1.89
C -1.22 0.88 1.80
C -0.11 -2.30 0.47
H -1.31 1.58 0.98
H -0.97 -2.01 -2.56
N -0.26 -0.94 0.43
N -0.36 -2.87 -0.69
SMILES: C[C@H](CO)n1cncc1OCO

31
C9H12N6O4
H -3.23 -0.49 -1.25
C 1.91 0.95 -2.11
H -2.90 -1.70 1.03
H -1.98 -0.60 -2.49
O 0.64 1.83 1.22
C -2.49 -1.14 -1.70
C 1.34 1.86 0.23
H -2.95 -3.13 0.00
H -1.64 -2.92 1.15
O -0.38 -0.91 2.35
N 0.63 -1.49 3.17
C -0.69 -0.52 -0.05
C -2.29 -2.39 0.46
N 1.56 -1.85 2.42
H 1.69 4.19 1.36
N 0.49 -0.68 -2.21
N 1.29 -1.57 1.10
H 2.70 1.59 -2.44
C -1.52 -1.67 -0.64
H 3.41 4.21 0.89
C 1.20 0.99 -0.94
C 0.12 -1.01 1.13
O 2.36 2.70 0.08
N 0.31 -0.04 -1.04
H -0.82 -2.36 -1.11
H 2.81 3.02 2.08
N 1.44 -0.08 -2.86
O -1.54 0.50 0.32
H -1.02 1.14 0.83
H -3.01 -1.99 -2.15
C 2.58 3.59 1.18
SMILES: COC(=O)c1cnnn1[C@](O)(c1nnno1)C(C)C

35
C12H21NO
H -1.21 -0.53 2.43
H -3.41 -1.03 1.52
H 1.90 1.97 0.54
H 2.18 -1.69 1.93
C -1.14 -0.37 -0.96
H 1.61 -0.36 -1.36
N 0.65 -1.18 0.62
H -0.03 -1.70 1.16
H -1.71 -2.17 0.11
C -2.16 -1.24 -0.25
H 1.40 1.74 -2.69
H -1.45 -1.10 -2.97
H 0.17 1.35 1.70
H 3.06 1.55 -0.71
H 1.38 -0.19 2.37
C -0.63 -0.78 -2.33
C -0.57 0.96 1.01
C 2.27 1.15 -0.07
C 1.74 -0.78 1.52
H -2.96 -1.53 -0.93
C -1.67 0.24 1.79
H -1.66 0.58 -1.15
H 3.54 0.39 1.52
C 0.60 1.29 -2.10
C 2.83 0.01 0.79
H -0.99 1.82 0.48
H -2.16 0.94 2.48
C -2.74 -0.42 0.91
H -3.36 0.37 0.47
H 0.10 -1.59 -2.26
H -0.09 2.08 -1.80
O -0.06 0.37 -2.98
C 0.04 -0.01 -0.03
C 1.16 0.54 -0.92
H 3.37 -0.67 0.13
SMILES: C1CC[C@]23NCCC[C@@H]2COC[C@H]3C1